**Computed conformers of O=C(O)C/N=C/C=C\[SiH3] (gas phase, atoms numbered as in the SMILES, hydrogens last, machine-learned potential, ±0.1 kcal/mol)**

conformer	shape	relative energy (kcal/mol)
1	O1-C2-O3-H10 178°; O1-C2-C4-N5 -167°; C2-C4-N5-C6 143°; N5-C6-C7-C8 -179°; hydrogen bond O3-H···N5 1.96 Å	0.00
2	O1-C2-O3-H10 -179°; O1-C2-C4-N5 167°; C2-C4-N5-C6 -137°; N5-C6-C7-C8 9°; hydrogen bond O3-H···N5 2.02 Å	0.02
3	O1-C2-O3-H10 -180°; O1-C2-C4-N5 179°; C2-C4-N5-C6 -179°; N5-C6-C7-C8 178°; hydrogen bond O3-H···N5 1.93 Å	0.76
4	O1-C2-O3-H10 1°; O1-C2-C4-N5 26°; C2-C4-N5-C6 -100°; N5-C6-C7-C8 -180°	1.46